Bond strengths, calculated (isolated molecules, 298.15 K, ±0.5 kcal/mol):

CS(=O)C[Si](C)(C)C

bond: radicals formed | bond dissociation enthalpy (kcal/mol)
C-H: [CH2][Si](C)(C)CS(C)=O + hydrogen atom, [H] | 101.4
C-H: [CH2]S(=O)C[Si](C)(C)C + hydrogen atom, [H] | 100.9
C-H: CS(=O)[CH][Si](C)(C)C + hydrogen atom, [H] | 95.7
C-Si: [CH2]S(C)=O + C[Si](C)C | 93.3
C-Si: C[Si](C)CS(C)=O + methyl radical, [CH3] | 92.5
C-S: C[S]=O + [CH2][Si](C)(C)C | 54.4
C-S: methyl radical, [CH3] + C[Si](C)(C)C[S]=O | 53.9

CS(=O)Cc1ccc(C#N)cc1

C-C: CS(=O)Cc1cc[c]cc1 + [C]#N | 133.7
C-H: CS(=O)Cc1c[c]c(C#N)cc1 + hydrogen atom, [H] | 114.6
C-H: CS(=O)Cc1[c]cc(C#N)cc1 + hydrogen atom, [H] | 113.1
C-C: [CH2]S(C)=O + N#Cc1cc[c]cc1 | 104.2
C-H: [CH2]S(=O)Cc1ccc(C#N)cc1 + hydrogen atom, [H] | 101.7
C-H: CS(=O)[CH]c1ccc(C#N)cc1 + hydrogen atom, [H] | 90.5
C-S: methyl radical, [CH3] + N#Cc1ccc(C[S]=O)cc1 | 55.6
C-S: C[S]=O + [CH2]c1ccc(C#N)cc1 | 42.1

CS(=O)Cc1ccc(F)cc1

C-F: CS(=O)Cc1cc[c]cc1 + fluorine atom, [F] | 126.5
C-H: CS(=O)Cc1c[c]c(F)cc1 + hydrogen atom, [H] | 115.3
C-H: CS(=O)Cc1[c]cc(F)cc1 + hydrogen atom, [H] | 112.7
C-C: [CH2]S(C)=O + Fc1cc[c]cc1 | 104.7
C-H: [CH2]S(=O)Cc1ccc(F)cc1 + hydrogen atom, [H] | 101.7
C-H: CS(=O)[CH]c1ccc(F)cc1 + hydrogen atom, [H] | 91.3
C-S: methyl radical, [CH3] + O=[S]Cc1ccc(F)cc1 | 55.4
C-S: C[S]=O + [CH2]c1ccc(F)cc1 | 43.3